Computed vibrations (gas phase, harmonic)

NN(C=O)[C@]1(Cl)C[C@@]2(C(=O)O)CNCC[C@]2(OCCl)O1, C10H15Cl2N3O5:

Vibrational wavenumbers, cm⁻¹: 41, 50, 57, 67, 94, 104, 126, 140, 156, 182, 197, 221, 228, 246, 262, 298, 315, 349, 357, 375, 401, 420, 426, 436, 461, 483, 493, 536, 564, 616, 621, 639, 666, 691, 712, 732, 762, 770, 804, 817, 836, 849, 907, 942, 970, 984, 987, 1012, 1028, 1039, 1070, 1083, 1102, 1137, 1146, 1155, 1171, 1176, 1200, 1213, 1242, 1245, 1286, 1298, 1308, 1331, 1332, 1358, 1359, 1367, 1375, 1386, 1391, 1402, 1417, 1491, 1495, 1498, 1501, 1505, 1509, 1697, 1759, 1799, 3047, 3073, 3081, 3086, 3112, 3123, 3127, 3145, 3147, 3190, 3195, 3470, 3524, 3561, 3764
Zero-point energy: 7.434 eV
Entropy at 298.15 K (vibrations below 60 cm^-1 counted as 60): 586.8 J/(mol K)
Rotational constants (GHz): 0.423, 0.273, 0.201

N#CNc1ccccc1F, C7H5FN2:

Vibrational wavenumbers, cm⁻¹: 43, 120, 185, 257, 263, 286, 405, 453, 497, 524, 551, 560, 637, 721, 763, 816, 850, 866, 950, 992, 1053, 1097, 1138, 1175, 1215, 1291, 1324, 1345, 1467, 1504, 1561, 1650, 1674, 2299, 3194, 3205, 3215, 3224, 3651
Zero-point energy: 2.915 eV
Entropy at 298.15 K (vibrations below 60 cm^-1 counted as 60): 380.5 J/(mol K)
Rotational constants (GHz): 2.420, 1.056, 0.735